Bonds broken and formed (calculated, gas phase, 298.15 K, bond dissociation enthalpies in kcal/mol, machine-learned potential, ±0.5 kcal/mol)

CSCC(O)C[N+](=O)[O-] + methane, C → CCC(O)C[N+](=O)[O-] + methanethiol, CS
Broken: C-S in CSCC(O)C[N+](=O)[O-] 73.9, C-H in methane, C 104.7
Formed: C-C in CCC(O)C[N+](=O)[O-] 91.0, S-H in methanethiol, CS 86.1
ΔH = 178.6 - 177.1 = 1.5 kcal/mol

N#CCC(O)CC(N)=O + chlorine, ClCl → NC(=O)Cl + N#CCC(O)CCl
Broken: C-C in N#CCC(O)CC(N)=O 91.8, Cl-Cl in chlorine, ClCl 57.8
Formed: C-Cl in NC(=O)Cl 84.4, C-Cl in N#CCC(O)CCl 85.7
ΔH = 149.6 - 170.1 = -20.5 kcal/mol